**Computed enthalpies of isomers (gas phase, 298.15 K)**

C12H17F3N2OS (±0.3 kcal/mol)

isomer,relative enthalpy (kcal/mol)
CC(C)(C)CO[C@H]1C[C@H]2N(C#N)CS[C@@]21C(F)(F)F,29.4
CC(C)(C)CO[C@H]1C[C@@H]2N(C#N)CS[C@@]12C(F)(F)F,29.0
CC(C)(C)CO[C@H]1C[C@@H]2N(C#N)CS[C@]12C(F)(F)F,2.4
CC(C)(C)CO[C@H]1C[C@H]2N(C#N)CS[C@]21C(F)(F)F,0.0

C10H11NO2 (±0.2 kcal/mol)

isomer,relative enthalpy (kcal/mol)
CO/N=C\C=C\Oc1ccccc1,0.4
CO/N=C\C=C/Oc1ccccc1,0.3
CO/N=C/C=C/Oc1ccccc1,0.2
CO/N=C/C=C\Oc1ccccc1,0.0

C11H14O2 (±0.6 kcal/mol)

isomer,relative enthalpy (kcal/mol)
COC(=O)/C=C/C=C/C=C/C1CC1,53.0
C=CCOCOCc1ccccc1,41.6
CO/C=C/Cc1ccc(OC)cc1,41.2
OCC[C@H]1O[C@@H]1Cc1ccccc1,34.4
CC(C)CC(=O)/C=C/c1ccco1,28.3
OCC/C=C/[C@H](O)c1ccccc1,26.1
O[C@H]1CCC[C@H](c2ccccc2)O1,5.8
COC(=O)c1ccccc1C(C)C,0.0

C10H17F3O4 (±0.7 kcal/mol)

isomer,relative enthalpy (kcal/mol)
CCO[C@H]1CCC[C@]1(O)OCCOC(F)(F)F,1.5
CO[C@H]1C[C@H](C)C[C@H](OCO)[C@@H]1OC(F)(F)F,0.0

C2H2N4O2 (±0.4 kcal/mol)

isomer,relative enthalpy (kcal/mol)
O/N=C/c1nnon1,79.1
O=[N+]([O-])c1cnn[nH]1,72.5
O=[N+]([O-])c1nnc[nH]1,61.9
O=C(O)c1nnn[nH]1,0.0

C10H15OPS2 (±0.2 kcal/mol)

isomer,relative enthalpy (kcal/mol)
C#CSC(=O)[C@H]1CSC[C@H](P(C)C)C1,0.9
C#CSC(=O)[C@H]1CSC[C@@H](P(C)C)C1,0.0

C11H15NO (±0.2 kcal/mol)

isomer,relative enthalpy (kcal/mol)
N[C@H](Cc1ccccc1)C[C@H]1CO1,0.5
N[C@H](Cc1ccccc1)C[C@@H]1CO1,0.0

C7H12O5S (±0.2 kcal/mol)

isomer,relative enthalpy (kcal/mol)
COCC(=O)/C=C\[C@H](O)S(C)(=O)=O,0.2
COCC(=O)/C=C/[C@H](O)S(C)(=O)=O,0.0